Geometry (computed, gas phase, Å, at the energy minimum)

43
C16H19N5O2S
H 1.8992 2.3452 2.3573
C 0.7546 -0.6929 -0.3108
C -1.3565 -0.9223 -2.7922
C -1.8261 0.3015 -2.3526
C 1.7034 0.1506 0.5397
S 1.0277 -2.3899 0.2800
H -2.2828 3.7974 -1.0049
H -1.6982 -3.5063 3.2276
C -0.6403 -3.4237 3.0012
H 2.7189 -0.1290 0.2410
O 0.3668 -2.4870 -3.0958
H 3.3876 2.0860 1.4381
H -1.2257 0.9925 -1.7756
H 0.9244 0.4608 -2.1039
H 1.7977 -2.4281 2.5364
N -3.8866 -0.0452 -3.3123
N -3.0675 0.7261 -2.6255
H 0.7056 0.2586 2.4646
H -0.2787 -0.4219 -0.0864
C 0.1541 2.1633 0.2091
C -0.3113 -2.0177 2.5826
C 1.5714 1.6712 0.3180
C -0.3063 3.0768 -0.7194
H 0.2027 3.6043 -1.5084
C 1.4994 -0.3144 1.9890
C 1.0143 -0.5876 -1.8103
H 2.4082 -0.1693 2.5695
C 2.3600 2.4473 1.3759
C -1.0003 1.8460 0.9682
H -0.0563 -3.6715 3.8893
H 2.0420 1.8830 -0.6471
H -1.1103 1.1507 1.7841
N -2.0747 2.4989 0.5343
H -2.0360 -2.6692 -3.8550
N -1.6270 3.2455 -0.4838
N -3.5229 -1.2541 -3.7259
H -0.3656 -4.1295 2.2187
C 0.0446 -1.4256 -2.6079
H 2.3819 3.5071 1.1278
C 1.0843 -1.7939 2.0123
O -1.1088 -1.1099 2.6743
C -2.2873 -1.6866 -3.4816
H 2.0204 -0.9370 -2.0393
SMILES: CC(=O)[C@@H]1C[C@H]([C@H](C)c2cn[nH]c2)[C@@H](CC(=O)c2cnnnc2)S1